Computed deprotonation enthalpies of C=CN1CCCC1NC (isolated molecules, 298.15 K, ±0.02 eV)

| ion formed | atom | deprotonation enthalpy (eV) |
| --- | --- | --- |
| C=CN1CCCC1[N-]C | N | 16.486 |